Enthalpies of isomers, computed (gas phase, 298.15 K):

C4H7NO2 (±0.3 kcal/mol)

isomer,ΔH relative to the lowest isomer listed (kcal/mol)
CC(=O)/C=C(/N)O,0.0
C/N=C/OC(C)=O,16.3
NCC(=O)/C=C\O,19.3
CC(=O)C/C=N\O,48.9
CC(=O)/C=[N+](/C)[O-],60.2
C/[N+]([O-])=C/[C@@H]1CO1,90.2

C7H15O2P (±0.5 kcal/mol)

isomer,ΔH relative to the lowest isomer listed (kcal/mol)
CC(=O)OC[P@@H]C(C)(C)C,0.0
C=CCC(O)(O)CP(C)C,6.0

C13H18N2O2 (±0.7 kcal/mol)

isomer,ΔH relative to the lowest isomer listed (kcal/mol)
CO/C(CNC(C)=O)=N/CCc1ccccc1,0.0
CN(C)[C@@H]1CC[C@@H](c2ccc([N+](=O)[O-])cc2)C1,68.2

C8H15N (±0.19 kcal/mol)

isomer,ΔH relative to the lowest isomer listed (kcal/mol)
C[C@@H]1CNC[C@H]2CC[C@H]21,0.0
C[C@@H]1CNC[C@@H]2CC[C@@H]21,0.8
C[C@@H]1CNC[C@@H]2CC[C@H]21,6.6
C[C@@H]1CNC[C@H]2CC[C@@H]21,8.2

C11H15BO3 (±0.2 kcal/mol)

isomer,ΔH relative to the lowest isomer listed (kcal/mol)
COc1ccc([C@@H]2CC[C@H]2B(O)O)cc1,0.0
COc1ccc([C@@H]2CC[C@@H]2B(O)O)cc1,1.0

C7H7N3O2 (±0.2 kcal/mol)

isomer,ΔH relative to the lowest isomer listed (kcal/mol)
N/N=C/c1ccc([N+](=O)[O-])cc1,0.0
N/N=C\c1ccc([N+](=O)[O-])cc1,3.5

C4H8N2O (±0.3 kcal/mol)

isomer,ΔH relative to the lowest isomer listed (kcal/mol)
O=C[C@@H]1CNCN1,0.0
NC1(/C=N/O)CC1,37.2
O/N=C/[C@@H]1CCN1,43.6

C2H2N4OS (±0.4 kcal/mol)

isomer,ΔH relative to the lowest isomer listed (kcal/mol)
NC(=O)c1nnsn1,0.0
O/N=C\c1nnns1,59.9